Geometry, computed (isolated molecules, Å, at the energy minimum):

16
C7H5NO3
C -0.94 -0.69 -0.84
O -2.19 -0.26 -0.74
C 1.64 0.89 1.18
H -4.08 -0.47 -1.39
O -0.48 1.03 0.82
H -3.16 -2.00 -1.31
O -0.56 -1.59 -1.56
C 1.32 -0.10 0.21
H 4.96 1.61 2.61
C -3.12 -0.95 -1.58
N 0.57 1.56 1.54
H 1.98 -0.80 -0.28
C 4.00 1.40 2.20
C -0.01 0.05 0.04
C 2.91 1.18 1.74
H -2.84 -0.85 -2.62
SMILES: C#Cc1cc(C(=O)OC)on1

35
C13H13N5O4
H 6.52 0.62 -1.36
C 2.27 1.33 -0.64
C -3.51 -2.59 0.76
N -2.26 -2.55 1.34
N -0.01 -2.43 0.97
H -2.94 0.52 -1.22
C -0.15 0.25 0.11
C 1.07 -0.46 0.12
H -1.00 2.19 -0.31
C 1.07 -1.80 0.58
C 5.86 1.48 -1.39
O 4.56 0.97 -1.05
H 5.84 1.91 -2.39
H -5.00 -3.09 2.18
C -2.62 0.30 0.75
N 2.25 0.08 -0.25
H -1.98 -3.34 1.89
O -3.84 -1.86 -0.15
H -3.92 -4.44 1.82
H -5.14 -3.93 0.63
N 1.15 3.46 -1.12
C -0.10 1.60 -0.29
H 6.17 2.23 -0.67
N -3.11 0.96 -0.34
C 3.61 1.89 -1.02
C 1.10 2.17 -0.68
H 2.01 -2.33 0.63
O 3.81 3.06 -1.26
C -4.44 -3.59 1.39
H -4.07 1.27 -0.21
H 2.06 3.88 -1.20
C -1.32 -0.43 0.54
C -1.19 -1.75 0.92
H 0.36 4.04 -0.93
O -3.12 0.38 1.85
SMILES: COC(=O)c1nc2cnc(NC(C)=O)c(C(N)=O)c2cc1N

32
C12H18OS
C 1.16 1.56 1.51
H 4.32 2.22 1.93
H -1.21 -0.72 -5.28
C 0.79 -0.94 1.50
H 0.40 0.43 3.11
H -2.68 -2.71 -4.38
C -1.17 0.63 1.65
H -1.53 -1.69 0.23
C -1.35 -1.01 -4.25
H 0.26 -1.72 2.05
H -1.50 1.62 1.97
C -1.44 0.44 0.16
H -2.57 -2.85 -1.75
C -1.26 -1.15 -1.77
H 1.16 1.61 0.42
H -2.51 0.55 -0.04
H 1.85 -1.05 1.71
S -0.58 -0.14 -2.99
H 0.84 -2.12 -0.31
C -0.97 -0.93 -0.32
C 0.30 0.42 2.02
H 1.11 -0.41 -0.57
C 3.33 2.41 1.53
O 2.48 1.39 1.98
H -0.94 1.22 -0.42
C -2.11 -2.04 -3.76
H 2.99 3.39 1.87
C -2.05 -2.12 -2.34
H -1.77 -0.10 2.21
C 0.52 -1.12 0.01
H 0.76 2.52 1.88
H 3.38 2.43 0.43
SMILES: COC[C@@H]1CC[C@H](c2cccs2)CC1

32
C12H18OS
C 0.34 -3.46 1.92
C 1.40 -3.02 3.93
C -1.61 3.94 -2.83
C 0.82 -3.98 3.16
H -1.69 -0.60 1.46
H -2.26 4.73 -2.46
H 1.92 0.67 -1.70
C 0.19 -1.25 0.61
C 1.03 0.23 -1.26
H 1.84 -3.12 4.91
O -1.21 3.18 -1.72
H 0.50 2.00 -0.17
H -0.35 0.49 1.76
C -0.81 -0.15 1.00
C 0.56 -2.12 1.77
H 0.54 2.52 -2.59
H -2.16 3.33 -3.55
H -0.75 4.39 -3.34
C -1.20 0.70 -0.20
H 2.12 -1.41 -0.35
H 1.94 0.00 0.68
H -0.88 1.47 -2.82
C -0.36 2.12 -2.10
C 0.02 1.31 -0.88
H -1.72 0.07 -0.93
H -0.29 -1.90 -0.12
H 0.58 -0.42 -2.02
H 0.74 -5.01 3.45
S 1.36 -1.49 3.16
H -0.14 -4.06 1.16
H -1.89 1.48 0.09
C 1.42 -0.62 -0.05
SMILES: COC[C@@H]1CC[C@@H](c2cccs2)CC1

29
C12H15NO
C 0.64 -1.24 2.35
C -1.11 0.47 2.23
H -0.12 -0.18 -3.64
H 1.02 3.17 -2.34
H -0.94 0.99 -4.68
H 1.59 1.63 -2.98
N 0.73 -3.63 3.10
H -2.07 2.23 -0.14
H -1.89 1.04 2.71
H 2.38 -2.40 2.81
C -0.54 1.20 -1.28
C -0.89 0.59 -3.66
H 0.75 2.77 -4.04
O 0.38 0.22 -1.00
H -0.60 -0.63 3.99
C -0.55 1.71 -2.67
C -1.28 1.50 -0.18
C 0.96 -1.05 1.01
C -0.80 0.65 0.88
H -0.23 -3.56 3.41
H -1.85 0.13 -3.42
H 0.68 -3.93 2.13
C 0.78 2.36 -3.03
C 1.35 -2.30 3.16
C 0.22 -0.11 0.31
C -0.38 -0.48 2.94
H -1.34 2.46 -2.71
H 1.75 -1.61 0.53
H 1.39 -2.00 4.20
SMILES: CC(C)c1cc2ccc(CN)cc2o1

19
C6H6F3NO3
F 2.38 -0.61 -4.25
H 0.64 -1.77 -0.47
H -1.09 -1.10 1.16
O -2.61 1.88 3.46
N 1.40 -0.38 -1.78
C 0.63 -0.75 -0.83
O -1.25 0.11 3.56
F 3.71 -2.15 -3.55
O 2.17 -1.49 -2.21
C -1.89 0.88 2.91
F 3.86 -0.14 -2.78
C -1.08 -0.09 0.77
C 3.02 -1.08 -3.19
C -0.25 0.23 -0.23
H -3.05 0.63 1.19
H -1.86 1.89 1.04
H -0.21 1.24 -0.63
H -2.50 1.81 4.41
C -2.01 0.88 1.41
SMILES: O=C(O)C/C=C/C=N/OC(F)(F)F